Computed conformers (isolated molecules, atoms numbered as in the SMILES, hydrogens last, machine-learned potential, ±0.1 kcal/mol)

**CC(=O)c1ccc2cc(C(C)=O)oc2c1**

conformer,shape,energy above the lowest (kcal/mol)
1,C1-C2-C4-C5 -1°; C8-C9-C10-C11 -180°,0.00
2,C1-C2-C4-C5 -180°; C8-C9-C10-C11 180°,0.08
3,C1-C2-C4-C5 180°; C8-C9-C10-C11 1°,1.28
4,C1-C2-C4-C5 0°; C8-C9-C10-C11 0°,1.68

**CC(=O)c1ccc2cc(C(N)=O)oc2c1**

conformer,shape,energy above the lowest (kcal/mol)
1,C1-C2-C4-C5 0°; C8-C9-C10-N11 180°; C9-C10-N11-H22 -179°,0.00
2,C1-C2-C4-C5 180°; C8-C9-C10-N11 -180°; C9-C10-N11-H22 -180°,0.26
3,C1-C2-C4-C5 -179°; C8-C9-C10-N11 1°; C9-C10-N11-H22 179°,4.03
4,C1-C2-C4-C5 -1°; C8-C9-C10-N11 15°; C9-C10-N11-H22 173°,4.24